**Conformers (calculated, isolated molecules, atoms numbered as in the SMILES, hydrogens last, machine-learned potential, ±0.4 kJ/mol)**

C=C[C@@H]1CC[C@@H](N)C[C@@H]1C#N

conformer,shape,energy above the lowest (kJ/mol)
1,C1-C2-C3-C4 -121°; C5-C6-N7-H21 -59°; C2 on C3 equatorial; N7 on C6 equatorial; C10 on C9 axial,0.00
2,C1-C2-C3-C4 -120°; C5-C6-N7-H21 -61°; C2 on C3 equatorial; N7 on C6 equatorial; C10 on C9 axial,2.30
3,C1-C2-C3-C4 6°; C5-C6-N7-H21 -176°; C2 on C3 equatorial; N7 on C6 equatorial; C10 on C9 axial,3.49
4,C1-C2-C3-C4 6°; C5-C6-N7-H21 -177°; C2 on C3 equatorial; N7 on C6 equatorial; C10 on C9 axial,5.83
5,C1-C2-C3-C4 -13°; C5-C6-N7-H21 -58°; C2 on C3 axial; N7 on C6 axial; C10 on C9 equatorial,7.09

C=C[C@@H]1CC[C@@H](NC(C)=O)C[C@H]1C1CC1

conformer,shape,energy above the lowest (kJ/mol)
1,C1-C2-C3-C4 -113°; C5-C6-N7-C8 -158°; C6-N7-C8-C9 -176°; C11-C12-C13-C14 -76°; C2 on C3 equatorial; N7 on C6 equatorial; C13 on C12 equatorial,0.00
2,C1-C2-C3-C4 -114°; C5-C6-N7-C8 -81°; C6-N7-C8-C9 180°; C11-C12-C13-C14 -76°; C2 on C3 equatorial; N7 on C6 equatorial; C13 on C12 equatorial,0.07
3,C1-C2-C3-C4 7°; C5-C6-N7-C8 -157°; C6-N7-C8-C9 -177°; C11-C12-C13-C14 -75°; C2 on C3 equatorial; N7 on C6 equatorial; C13 on C12 equatorial,1.88
4,C1-C2-C3-C4 -117°; C5-C6-N7-C8 -158°; C6-N7-C8-C9 -177°; C11-C12-C13-C14 47°; C2 on C3 equatorial; N7 on C6 equatorial; C13 on C12 equatorial,5.13
5,C1-C2-C3-C4 -118°; C5-C6-N7-C8 -82°; C6-N7-C8-C9 179°; C11-C12-C13-C14 -23°; C2 on C3 equatorial; N7 on C6 equatorial; C13 on C12 equatorial,5.74

C=C[C@@H]1CC[C@H](NC(C)=O)C[C@@H]1C1CC1

conformer,shape,energy above the lowest (kJ/mol)
1,C1-C2-C3-C4 -120°; C5-C6-N7-C8 159°; C6-N7-C8-C9 176°; C11-C12-C13-C14 83°; C2 on C3 axial; N7 on C6 equatorial; C13 on C12 equatorial,0.00
2,C1-C2-C3-C4 -122°; C5-C6-N7-C8 76°; C6-N7-C8-C9 -177°; C11-C12-C13-C14 83°; C2 on C3 axial; N7 on C6 equatorial; C13 on C12 equatorial,0.67
3,C1-C2-C3-C4 -9°; C5-C6-N7-C8 154°; C6-N7-C8-C9 177°; C11-C12-C13-C14 89°; C2 on C3 axial; N7 on C6 equatorial; C13 on C12 equatorial,2.60
4,C1-C2-C3-C4 -12°; C5-C6-N7-C8 161°; C6-N7-C8-C9 176°; C11-C12-C13-C14 48°; C2 on C3 axial; N7 on C6 equatorial; C13 on C12 equatorial,7.54
5,C1-C2-C3-C4 -115°; C5-C6-N7-C8 80°; C6-N7-C8-C9 -177°; C11-C12-C13-C14 -27°; C2 on C3 axial; N7 on C6 equatorial; C13 on C12 equatorial,8.72